Distorted molecules: calculated positions (Å) and forces (eV/Å, ±0.009); atoms in the order of the SMILES, hydrogens last

N#CCC=C=CCCC(=O)O

Energy above the relaxed shape: 5.326 eV

Positions:
N1 -2.592 1.884 0.908
C2 -2.450 0.941 0.632
C3 -2.504 -0.544 0.176
C4 -1.329 -1.134 1.112
C5 -0.065 -1.550 0.777
C6 1.052 -1.511 0.065
C7 2.061 -0.463 0.126
C8 1.913 0.634 -1.003
C9 0.549 1.153 -1.018
O10 -0.347 0.947 -1.660
O11 0.542 2.036 -0.046
H12 -3.374 -0.983 0.434
H13 -2.219 -0.780 -0.815
H14 -1.736 -1.505 2.189
H15 1.349 -2.269 -0.574
H16 2.018 0.123 1.103
H17 3.227 -0.827 0.118
H18 2.019 0.053 -2.010
H19 2.602 1.564 -0.997
H20 -0.571 2.273 0.034

Forces:
N1 -3.990 31.434 9.350
C2 2.929 -33.518 -10.985
C3 5.716 2.604 2.501
C4 0.195 -2.887 1.979
C5 -2.894 2.032 -0.821
C6 -0.611 0.145 1.081
C7 3.898 3.220 1.694
C8 1.939 -2.153 -2.869
C9 6.298 2.056 4.645
O10 -7.099 -2.499 -5.650
O11 -5.482 2.605 2.206
H12 -2.849 -1.125 0.948
H13 0.086 0.678 -1.093
H14 1.023 1.090 -2.538
H15 0.020 -1.903 -1.010
H16 -0.188 -0.853 -1.073
H17 -2.977 0.406 -0.222
H18 0.225 1.180 1.532
H19 -0.726 -2.012 0.358
H20 4.485 -0.499 -0.035

Bond to hydrogen, length, relaxed length, force on H away from its neighbour:
C3–H12 1.008 1.089 3.191
C3–H13 1.058 1.089 0.896
C4–H14 1.210 1.083 -2.938
C6–H15 1.035 1.084 2.023
C7–H16 1.140 1.089 -1.351
C7–H17 1.222 1.089 -2.961
C8–H18 1.167 1.088 -1.888
C8–H19 1.157 1.089 -2.047
O11–H20 1.141 0.971 -4.482

C1=C([C@H]2CO2)[C@H]2CC[C@@H]1C2

Energy above the relaxed shape: 2.013 eV

Positions:
C1 1.154 0.428 -0.421
C2 -0.103 0.665 -0.014
C3 -1.006 1.864 -0.116
C4 -0.623 3.138 0.715
O5 -0.320 2.930 -0.691
C6 -0.545 -0.612 0.563
C7 -0.864 -1.556 -0.588
C8 0.602 -1.713 -1.102
C9 1.537 -0.999 -0.142
C10 0.657 -1.217 1.188
H11 1.687 1.155 -1.021
H12 -2.070 1.763 -0.326
H13 0.206 3.142 1.219
H14 -1.396 3.728 0.910
H15 -1.505 -0.584 1.342
H16 -1.581 -1.099 -1.325
H17 -1.307 -2.482 -0.315
H18 0.820 -2.880 -1.132
H19 0.692 -1.418 -2.175
H20 2.493 -1.190 -0.129
H21 0.621 -2.256 1.458
H22 1.044 -0.703 1.980

Forces:
C1 0.100 1.823 -0.379
C2 -0.687 0.285 0.609
C3 2.317 0.453 1.479
C4 -1.537 -4.497 -5.167
O5 -0.793 1.362 -0.511
C6 -5.201 -0.942 3.488
C7 0.497 1.499 -1.359
C8 0.141 -4.194 -2.623
C9 -6.526 1.765 1.028
C10 1.461 -0.928 -2.634
H11 0.305 -0.217 0.033
H12 0.242 -0.170 -0.177
H13 4.145 -0.129 3.187
H14 -2.887 2.738 0.750
H15 2.300 0.327 -1.857
H16 0.926 -0.239 0.536
H17 -0.122 -0.789 0.588
H18 -0.207 2.129 0.135
H19 0.136 0.041 0.917
H20 4.890 -1.366 -0.052
H21 -0.434 -0.595 -0.059
H22 0.935 1.645 2.068

Bond to hydrogen, length, relaxed length, force on H away from its neighbour:
C1–H11 1.083 1.079 -0.014
C3–H12 1.089 1.086 -0.187
C4–H13 0.970 1.083 5.197
C4–H14 0.992 1.083 4.026
C6–H15 1.237 1.087 -2.948
C7–H16 1.125 1.089 -1.038
C7–H17 1.062 1.089 0.890
C8–H18 1.188 1.090 -2.134
C8–H19 1.116 1.088 -0.860
C9–H20 0.975 1.086 5.062
C10–H21 1.074 1.092 0.575
C10–H22 1.020 1.087 2.788

C=C[C@H]1CO[C@@H](N=[N+]=[N-])C1

Energy above the relaxed shape: 0.380 eV

Positions:
C1 0.077 1.272 -2.960
C2 -0.046 1.171 -1.634
C3 0.190 -0.043 -0.824
C4 1.280 0.101 0.215
O5 1.017 -1.018 1.118
C6 -0.372 -1.063 1.305
N7 -0.849 -0.178 2.390
N8 -0.322 -0.528 3.470
N9 0.047 -0.743 4.528
C10 -0.990 -0.617 -0.028
H11 -0.100 2.226 -3.381
H12 0.380 0.479 -3.540
H13 -0.437 2.000 -0.996
H14 0.511 -0.833 -1.558
H15 1.168 1.017 0.734
H16 2.272 -0.043 -0.187
H17 -0.585 -2.139 1.546
H18 -1.693 0.258 0.218
H19 -1.529 -1.383 -0.531

Forces:
C1 -0.437 1.362 2.158
C2 -0.972 0.684 1.021
C3 0.647 -1.920 -1.668
C4 -0.450 -1.765 0.086
O5 0.419 0.871 -0.167
C6 -0.079 -1.413 -0.572
N7 0.643 -0.446 0.307
N8 -0.272 0.179 0.854
N9 -0.200 0.175 -1.101
C10 -0.735 2.804 1.297
H11 -0.187 0.585 -0.705
H12 0.652 -1.585 -1.240
H13 0.456 -0.271 -0.913
H14 -0.097 0.472 0.732
H15 0.129 1.046 0.660
H16 0.181 0.141 0.074
H17 -0.018 0.968 -0.027
H18 0.654 -1.362 -0.422
H19 -0.334 -0.526 -0.376

Bond to hydrogen, length, relaxed length, force on H away from its neighbour:
C1–H11 1.058 1.080 0.840
C1–H12 1.028 1.082 2.114
C2–H13 1.117 1.086 -0.882
C3–H14 1.125 1.090 -0.837
C4–H15 1.059 1.095 1.215
C4–H16 1.080 1.086 0.120
C6–H17 1.123 1.089 -0.930
C10–H18 1.149 1.087 -1.528
C10–H19 1.063 1.087 0.726

COC(CC(C)C)(OC)c1cccs1

Energy above the relaxed shape: 2.091 eV

Positions:
C1 -2.996 1.028 0.004
O2 -1.630 1.415 0.015
C3 -0.719 0.353 0.193
C4 0.656 1.025 0.162
C5 1.877 0.106 0.131
C6 3.112 0.934 -0.213
C7 2.107 -0.646 1.437
O8 -1.075 -0.565 1.739
C9 -0.959 0.420 2.570
C10 -0.851 -0.668 -0.909
C11 -0.832 -0.424 -2.255
C12 -0.932 -1.612 -3.029
C13 -1.022 -2.729 -2.247
S14 -0.994 -2.344 -0.580
H15 -3.213 0.371 -0.839
H16 -3.568 1.946 -0.092
H17 -3.271 0.518 0.928
H18 0.654 1.642 -0.739
H19 0.723 1.716 1.006
H20 1.727 -0.627 -0.666
H21 2.999 1.437 -1.174
H22 4.000 0.304 -0.261
H23 3.284 1.697 0.548
H24 2.289 0.057 2.254
H25 2.986 -1.285 1.354
H26 1.256 -1.269 1.703
H27 -1.456 -0.177 3.331
H28 0.064 0.622 2.889
H29 -1.490 1.362 2.441
H30 -0.755 0.571 -2.668
H31 -0.938 -1.635 -4.107
H32 -1.112 -3.755 -2.564

Forces:
C1 -0.314 -0.084 -0.057
O2 0.679 -1.218 1.002
C3 -0.600 -0.704 -0.439
C4 -0.048 -0.432 0.804
C5 0.046 -0.012 0.002
C6 -0.037 0.015 -0.029
C7 -0.011 0.018 0.038
O8 0.775 -0.185 -8.764
C9 -0.179 1.155 5.141
C10 -0.186 -0.203 0.786
C11 -0.021 0.105 -0.080
C12 0.007 -0.003 0.036
C13 -0.001 0.009 0.035
S14 0.008 -0.024 -0.013
H15 0.034 0.015 0.008
H16 0.013 0.015 -0.011
H17 0.089 0.028 -0.003
H18 -0.162 -0.059 -0.012
H19 0.023 0.021 0.008
H20 -0.005 -0.001 -0.011
H21 0.010 -0.002 0.002
H22 -0.012 0.003 -0.001
H23 0.007 0.008 0.007
H24 -0.013 -0.016 -0.019
H25 0.003 0.003 -0.023
H26 -0.035 0.016 0.004
H27 -0.089 1.257 2.082
H28 0.244 0.263 0.042
H29 -0.236 0.005 -0.534
H30 0.000 -0.016 -0.005
H31 0.002 0.010 0.002
H32 0.006 0.012 0.004

Bond to hydrogen, length, relaxed length, force on H away from its neighbour:
C1–H15 1.091 1.091 -0.022
C1–H16 1.086 1.086 0.007
C1–H17 1.091 1.091 -0.038
C4–H18 1.092 1.092 -0.023
C4–H19 1.093 1.093 0.021
C5–H20 1.093 1.093 0.009
C6–H21 1.091 1.091 -0.004
C6–H22 1.090 1.090 -0.011
C6–H23 1.091 1.091 0.012
C7–H24 1.093 1.093 -0.027
C7–H25 1.090 1.090 0.002
C7–H26 1.088 1.088 0.019
C9–H27 1.087 1.087 0.808
C9–H28 1.090 1.090 0.290
C9–H29 1.089 1.089 0.183
C11–H30 1.080 1.080 -0.013
C12–H31 1.078 1.078 -0.002
C13–H32 1.078 1.078 -0.013

OC[C@H]1C[C@@H]1/C=C\F

Energy above the relaxed shape: 1.491 eV

Positions:
O1 1.408 -1.516 -2.015
C2 0.355 -1.717 -1.179
C3 -0.476 -0.544 -0.759
C4 -1.385 -0.675 0.423
C5 -0.123 0.148 0.541
C6 -0.227 1.611 0.628
C7 0.606 2.394 1.300
F8 1.651 1.887 1.982
H9 2.008 -0.710 -1.274
H10 -0.188 -2.340 -1.888
H11 0.581 -2.331 -0.300
H12 -0.807 0.100 -1.562
H13 -2.323 -0.144 0.403
H14 -1.406 -1.623 0.940
H15 0.683 -0.296 1.109
H16 -1.038 2.105 0.108
H17 0.546 3.468 1.370

Forces:
O1 4.994 5.328 3.516
C2 -2.548 -1.865 -0.305
C3 0.282 0.176 -0.150
C4 0.178 -0.047 -0.041
C5 0.000 0.045 0.038
C6 0.004 0.042 0.020
C7 -0.003 0.004 -0.007
F8 0.002 0.005 -0.002
H9 -1.850 -3.310 -3.753
H10 -1.215 -0.435 0.614
H11 0.192 0.068 0.086
H12 -0.020 0.018 -0.022
H13 -0.017 0.017 -0.021
H14 0.005 -0.016 0.011
H15 -0.010 -0.006 0.013
H16 0.004 -0.010 -0.004
H17 0.003 -0.015 0.007

Bond to hydrogen, length, relaxed length, force on H away from its neighbour:
O1–H9 1.248 0.961 -5.253
C2–H10 1.089 1.089 0.455
C2–H11 1.096 1.096 0.070
C3–H12 1.081 1.081 0.033
C4–H13 1.078 1.078 0.024
C4–H14 1.080 1.080 0.019
C5–H15 1.081 1.081 0.002
C6–H16 1.083 1.083 -0.006
C7–H17 1.078 1.078 -0.015

C#CC[C@H]1O[C@H]1[SiH3]

Energy above the relaxed shape: 0.133 eV

Positions:
C1 0.209 2.142 1.983
C2 -0.146 1.807 0.894
C3 -0.599 1.293 -0.405
C4 -1.230 -0.125 -0.236
O5 -1.234 -0.936 -1.414
C6 -0.437 -1.381 -0.265
Si7 1.402 -1.490 -0.466
H8 0.556 2.476 2.918
H9 0.229 1.220 -1.068
H10 -1.306 1.972 -0.824
H11 -2.168 -0.114 0.332
H12 -0.941 -2.164 0.291
H13 2.014 -1.750 0.820
H14 1.704 -2.665 -1.379
H15 1.962 -0.261 -1.114

Forces:
C1 0.320 0.313 0.755
C2 -0.485 -0.601 -1.265
C3 -0.269 -1.365 1.305
C4 0.423 0.902 -0.510
O5 0.074 0.081 0.596
C6 -0.824 0.821 0.122
Si7 0.376 -0.318 -1.279
H8 0.088 0.108 0.360
H9 0.652 -0.068 -0.599
H10 -0.654 0.365 -0.379
H11 0.310 -0.166 -0.222
H12 0.119 -0.284 -0.069
H13 0.196 0.002 0.468
H14 -0.140 0.534 0.429
H15 -0.187 -0.324 0.286

Bond to hydrogen, length, relaxed length, force on H away from its neighbour:
C1–H8 1.052 1.061 0.383
C3–H9 1.063 1.089 0.886
C3–H10 1.066 1.091 0.815
C4–H11 1.097 1.085 -0.382
C6–H12 1.085 1.088 0.114
Si7–H13 1.448 1.475 0.498
Si7–H14 1.518 1.474 -0.699
Si7–H15 1.498 1.472 -0.459

FC(F)(F)[C@H]1O[C@@H]1c1ccc(Cl)cc1

Energy above the relaxed shape: 0.301 eV

Positions:
F1 1.521 -2.055 2.949
C2 2.300 -1.330 2.176
F3 3.441 -1.975 1.880
F4 2.650 -0.220 2.809
C5 1.629 -0.940 0.868
O6 0.930 -2.013 0.267
C7 0.171 -0.899 0.805
C8 -0.518 -0.041 -0.158
C9 -1.603 0.758 0.251
C10 -2.209 1.639 -0.611
C11 -1.814 1.702 -1.919
Cl12 -2.607 2.743 -3.024
C13 -0.760 0.901 -2.404
C14 -0.151 0.088 -1.501
H15 2.214 -0.289 0.262
H16 -0.398 -1.229 1.643
H17 -1.910 0.716 1.321
H18 -3.011 2.232 -0.263
H19 -0.474 0.922 -3.432
H20 0.687 -0.601 -1.859

Forces:
F1 0.223 -0.324 0.245
C2 0.264 0.729 -1.722
F3 -0.314 -0.402 0.488
F4 0.052 0.364 0.668
C5 -0.567 -0.988 1.319
O6 0.186 0.483 -0.381
C7 0.312 -0.717 -0.603
C8 -1.298 1.415 -0.589
C9 0.930 -0.869 1.652
C10 -0.129 -0.182 0.078
C11 0.830 -0.430 -1.066
Cl12 -0.270 0.333 -0.193
C13 -1.271 0.965 0.592
C14 2.583 -2.655 0.068
H15 0.385 0.304 -0.540
H16 -0.263 0.185 0.683
H17 0.098 0.055 -0.983
H18 -0.687 0.591 0.202
H19 0.111 0.082 -0.373
H20 -1.176 1.063 0.455

Bond to hydrogen, length, relaxed length, force on H away from its neighbour:
C5–H15 1.065 1.084 0.705
C7–H16 1.065 1.083 0.620
C9–H17 1.114 1.082 -0.973
C10–H18 1.056 1.080 0.920
C13–H19 1.067 1.080 0.391
C14–H20 1.142 1.082 -1.646

O=C(CCl)C(=O)c1ccccc1

Energy above the relaxed shape: 0.683 eV

Positions:
O1 1.114 -1.668 -1.830
C2 -0.038 -1.312 -1.811
C3 -1.154 -2.115 -2.434
Cl4 -2.305 -2.525 -1.136
C5 -0.449 0.053 -1.245
O6 -1.175 0.723 -1.953
C7 0.080 0.509 0.056
C8 -0.177 1.826 0.446
C9 0.263 2.279 1.679
C10 0.952 1.419 2.532
C11 1.270 0.028 2.227
C12 0.775 -0.351 0.908
H13 -1.688 -1.526 -3.174
H14 -0.758 -3.033 -2.853
H15 -0.722 2.471 -0.227
H16 0.066 3.298 1.982
H17 1.290 1.772 3.495
H18 1.741 -0.558 2.810
H19 0.979 -1.367 0.608

Forces:
O1 0.049 -0.017 -0.009
C2 -0.045 0.021 0.007
C3 0.008 -0.011 -0.012
Cl4 0.001 0.000 0.000
C5 0.017 -0.077 -0.012
O6 0.024 0.018 0.037
C7 0.184 0.053 0.436
C8 -0.003 -0.011 -0.005
C9 0.112 -0.427 -0.043
C10 0.997 -2.242 0.521
C11 -5.586 6.973 -6.916
C12 1.139 -0.437 2.120
H13 0.000 -0.004 0.007
H14 -0.008 0.013 0.003
H15 -0.020 0.022 -0.021
H16 0.036 -0.034 0.045
H17 -0.047 0.251 0.069
H18 3.232 -4.023 4.001
H19 -0.091 -0.069 -0.226

Bond to hydrogen, length, relaxed length, force on H away from its neighbour:
C3–H13 1.086 1.086 -0.007
C3–H14 1.084 1.084 -0.015
C8–H15 1.080 1.080 0.036
C9–H16 1.081 1.081 -0.026
C10–H17 1.080 1.080 0.129
C11–H18 0.951 1.081 6.530
C12–H19 1.079 1.079 0.111